Tautomeric equilibria, calculated (gas phase, 298.15 K, machine-learned potential, ±0.4 kcal/mol):

tautomer A: tautomer B; ΔH (A to B) (kcal/mol); ΔG (A to B) (kcal/mol)
- NCCC#CC=CO: NCCC#CCC=O; -1.7; -1.8
- OC(O)=CC#CCC(F)(F)F: O=C(O)CC#CCC(F)(F)F; -15.7; -16.1
- OC(O)=CC#CCCc1ccccc1: O=C(O)CC#CCCc1ccccc1; -15.1; -15.4
- OCC#CC=C(O)O: O=C(O)CC#CCO; -15.6; -15.8
- O=[N+]([O-])CC#CC=C(O)O: O=C(O)CC#CC[N+](=O)[O-]; -13.7; -14.4
- [O-][N+](O)=CC#CC=C(O)O: O=C(O)CC#CC[N+](=O)[O-]; -18.1; -19.5
- O=C(O)CC#CC=[N+]([O-])O: O=C(O)CC#CC[N+](=O)[O-]; -7.5; -7.6
- OC=CC#CCC(F)(F)F: O=CCC#CCC(F)(F)F; -1.0; -1.8
- OC=CC#CCC1CC1: O=CCC#CCC1CC1; -1.2; -1.8
- OC=CC#CC=CO: O=CCC#CCC=O; -4.1; -5.2
- O=CCC#CC=CO: O=CCC#CCC=O; -1.1; -1.4
- OC=CC#CCO: O=CCC#CCO; -0.8; -1.5
- OC=CC#CCS: O=CCC#CCS; -0.7; -1.5
- OC=CC#CCc1ccccc1: O=CCC#CCc1ccccc1; -0.8; -1.7
- [O-][N+](O)=CC#CCBr: O=[N+]([O-])CC#CCBr; -6.4; -6.5